# Calculated torsional energies of CC(C)(C)[C@@H]1CC1=O (isolated molecules, the rest relaxed at each angle, atoms numbered as in the SMILES, hydrogens last, from a machine-learned potential, ±0.4 kJ/mol)

C1-C2-C5-C6 angle (degrees),torsional energy (kJ/mol)
0,9.2
30,0.6
60,2.2
90,13.2
120,9.6
150,0.6
180,2.3
210,13.4
240,9.1
270,0.5
300,2.5
330,13.6